Calculated addition of water to the C≡N bond with O by substituent (isolated molecules, 298.15 K, from a machine-learned potential, ±0.5 kcal/mol):

substituent     molecule                   product                       reaction enthalpy (kcal/mol)
hydroxymethyl   COC(=O)C(C#N)CCO           COC(=O)C(CCO)C(N)=O           -23.3
acetamido       COC(=O)C(C#N)CNC(C)=O      COC(=O)C(CNC(C)=O)C(N)=O      -22.2
ethynyl         C#CCC(C#N)C(=O)OC          C#CCC(C(N)=O)C(=O)OC          -22.0
2-furyl         COC(=O)C(C#N)Cc1ccco1      COC(=O)C(Cc1ccco1)C(N)=O      -21.9
4-fluorophenyl  COC(=O)C(C#N)Cc1ccc(F)cc1  COC(=O)C(Cc1ccc(F)cc1)C(N)=O  -21.6
H               COC(=O)C(C)C#N             COC(=O)C(C)C(N)=O             -21.2
methoxy         COCC(C#N)C(=O)OC           COCC(C(N)=O)C(=O)OC           -21.0